Enthalpies of isomers (computed, isolated molecules, 298.15 K)

C11H11NO2 (±0.6 kcal/mol)

isomer: enthalpy above the lowest of these (kcal/mol)
COC(=O)/N=C/C=C/c1ccccc1: 0.0
C#Cc1cccc(NC(C)=O)c1CO: 14.0

C10H14ClNO (±0.6 kcal/mol)

N[C@@H](CCO)Cc1ccc(Cl)cc1: 0.0
COc1ccc(CC[C@@H](N)Cl)cc1: 2.6
COc1ccc(C[C@@H](Cl)CN)cc1: 6.9
COc1ccc([C@@H](CN)CCl)cc1: 9.6

C11H9F3N2O (±0.3 kcal/mol)

N#CCC/C(=N\O)c1ccc(C(F)(F)F)cc1: 0.0
N#CCC/C(=N/O)c1ccc(C(F)(F)F)cc1: 2.0

C13H17BN4O6 (±0.3 kcal/mol)

COc1cccc(C(=O)O[C@@H](OC)[C@H](CB(O)O)c2nn[nH]n2)c1: 0.0
COc1cccc(C(=O)O[C@@H](OC)[C@@H](CB(O)O)c2nn[nH]n2)c1: 2.0

C8H13NOS (±0.2 kcal/mol)

CS[C@@H]1CC[C@@H](C#N)C[C@@H]1O: 0.0
CS[C@@H]1CC[C@H](C#N)C[C@H]1O: 0.4
CS[C@@H]1CC[C@@H](C#N)C[C@H]1O: 1.0
CS[C@@H]1CC[C@H](C#N)C[C@@H]1O: 2.7

C9H10O4S (±0.6 kcal/mol)

CC(=O)O[C@@H](Cc1cccs1)C(=O)O: 0.0
CS(=O)(=O)C(=O)COc1ccccc1: 44.6

C12H20ClN3O3 (±0.8 kcal/mol)

NC(=O)N1CCC[C@@](Cl)(C(=O)N[C@@H]2CCCOC2)C1: 0.0
C=C[C@@H]1N[C@@H](Cl)CC[C@]1(C(=O)NCNC)C(=O)OC: 29.6

C11H15F4N3O2S (±0.3 kcal/mol)

CC(=O)[C@@]1(C(F)(F)F)NC[C@@]2(F)S[C@](C=O)(CN)[C@H](N)[C@H]21: 0.0
CC(=O)[C@@]1(C(F)(F)F)NC[C@@]2(F)S[C@](C=O)(CN)[C@@H](N)[C@H]21: 2.0
CC(=O)[C@@]1(C(F)(F)F)NC[C@]2(F)S[C@@](C=O)(CN)[C@H](N)[C@@H]12: 2.2
CC(=O)[C@@]1(C(F)(F)F)NC[C@]2(F)S[C@@](C=O)(CN)[C@H](N)[C@H]12: 3.9